## Starfish cut from zinc sulfide, Zn10S10, computed

Root-mean-square spreads of the atoms along three axes (Å): as cut 3.2 × 2.3 × 1.3, relaxed 3.3 × 1.6 × 1.2

Energy released: 15.7 eV, ±2%

As cut (Å):
S -4.01 -1.34 -1.35
Zn -2.69 -2.69 -0.02
Zn -2.69 -0.01 -2.68
Zn -2.72 2.70 -0.01
S -1.37 -4.05 -1.35
S -1.34 -1.35 -4.05
S -1.33 -1.36 1.33
S -1.37 1.33 -1.34
Zn -0.00 -5.39 0.02
Zn -0.03 -2.67 -2.70
Zn -0.01 0.01 0.00
S 1.33 -1.35 -1.37
S 1.33 1.35 1.32
Zn 2.71 -2.68 0.01
Zn 2.68 -0.00 -2.71
Zn 2.71 2.66 0.01
S 4.05 -4.08 -1.33
S 4.07 1.39 -1.33
Zn 5.35 -5.37 0.03
S 6.74 -6.72 -1.35

Relaxed (Å):
S (-3.84, -0.52, -1.89); Zn (-3.23, -2.57, -2.57); Zn (-2.22, -0.21, -3.61); Zn (-1.87, -0.02, -0.85); S (-1.90, -4.25, -1.83); S (-2.33, -2.13, -4.79); S (-0.78, -1.19, 0.73); S (-0.76, 1.17, -2.56); Zn (-0.49, -2.79, -0.81); Zn (-0.76, -3.22, -3.60); Zn (1.40, -0.42, 1.14); S (1.13, -2.48, -2.55); S (2.04, -0.35, 3.23); Zn (3.19, -2.11, -1.19); Zn (0.96, -0.18, -2.13); Zn (4.08, -0.75, 2.80); S (4.55, -3.74, -0.80); S (2.70, 0.04, -0.71); Zn (5.42, -2.58, 0.78); S (6.11, -1.31, 2.35)